Conformers (computed, isolated molecules, atoms numbered as in the SMILES, hydrogens last, ±0.1 kcal/mol)

**C=C[C@@H]1C=C[C@H](C2CC2)C=C1**

conformer: shape | energy above the lowest (kcal/mol)
1: C1-C2-C3-C4 -119°; C5-C6-C7-C8 152° | 0.00
2: C1-C2-C3-C4 13°; C5-C6-C7-C8 82° | 0.72
3: C1-C2-C3-C4 -117°; C5-C6-C7-C8 -42° | 1.03
4: C1-C2-C3-C4 11°; C5-C6-C7-C8 -79° | 1.46

**C=C[C@@H]1C=C[C@@H](C2CC2)C=C1**

1: C1-C2-C3-C4 -118°; C5-C6-C7-C8 -83° | 0.00
2: C1-C2-C3-C4 11°; C5-C6-C7-C8 -152° | 0.75
3: C1-C2-C3-C4 -118°; C5-C6-C7-C8 80° | 1.30
4: C1-C2-C3-C4 11°; C5-C6-C7-C8 -29° | 2.11

**NC(=O)[C@H]1CCN(C(=O)O)C1**

1: H12-N1-C2-O3 -178°; N1-C2-C4-C5 119°; C6-N7-C8-O9 0°; N7-C8-O10-H19 180° | 0.00
2: H12-N1-C2-O3 -5°; N1-C2-C4-C5 126°; C6-N7-C8-O9 -176°; N7-C8-O10-H19 179° | 0.00
3: H12-N1-C2-O3 -170°; N1-C2-C4-C5 172°; C6-N7-C8-O9 179°; N7-C8-O10-H19 -180° | 0.14
4: H12-N1-C2-O3 2°; N1-C2-C4-C5 -88°; C6-N7-C8-O9 -173°; N7-C8-O10-H19 179° | 0.35

**COCCOC[C@H]1CO1**

1: C1-O2-C3-C4 174°; O2-C3-C4-O5 -72°; C3-C4-O5-C6 175°; C4-O5-C6-C7 70°; O5-C6-C7-C8 -156° | 0.00
2: C1-O2-C3-C4 174°; O2-C3-C4-O5 -71°; C3-C4-O5-C6 95°; C4-O5-C6-C7 80°; O5-C6-C7-C8 -154° | 0.10
3: C1-O2-C3-C4 -175°; O2-C3-C4-O5 74°; C3-C4-O5-C6 -175°; C4-O5-C6-C7 68°; O5-C6-C7-C8 -160° | 0.10
4: C1-O2-C3-C4 -178°; O2-C3-C4-O5 83°; C3-C4-O5-C6 -73°; C4-O5-C6-C7 -69°; O5-C6-C7-C8 103° | 0.53
5: C1-O2-C3-C4 -176°; O2-C3-C4-O5 71°; C3-C4-O5-C6 -178°; C4-O5-C6-C7 -91°; O5-C6-C7-C8 -23° | 0.55

**CC(C)[C@H]1C(=O)N[C@H]1S**

1: C1-C2-C4-C5 -175°; N7-C8-S9-H20 53° | 0.00
2: C1-C2-C4-C5 -176°; N7-C8-S9-H20 -84° | 0.62
3: C1-C2-C4-C5 -176°; N7-C8-S9-H20 -159° | 0.97
4: C1-C2-C4-C5 98°; N7-C8-S9-H20 55° | 1.78

**C=C[C@H](OC(=O)CC(C)=O)[C@H]1CO1**

1: C1-C2-C3-O4 -130°; C2-C3-O4-C5 156°; C3-O4-C5-O6 -7°; O4-C5-C7-C8 -79°; C5-C7-C8-C9 178° | 0.00
2: C1-C2-C3-O4 -111°; C2-C3-O4-C5 85°; C3-O4-C5-O6 4°; O4-C5-C7-C8 -167°; C5-C7-C8-C9 -74° | 0.21
3: C1-C2-C3-O4 -2°; C2-C3-O4-C5 152°; C3-O4-C5-O6 -1°; O4-C5-C7-C8 -104°; C5-C7-C8-C9 -56° | 0.36
4: C1-C2-C3-O4 -121°; C2-C3-O4-C5 157°; C3-O4-C5-O6 0°; O4-C5-C7-C8 170°; C5-C7-C8-C9 72° | 0.47
5: C1-C2-C3-O4 134°; C2-C3-O4-C5 149°; C3-O4-C5-O6 -2°; O4-C5-C7-C8 -76°; C5-C7-C8-C9 -40° | 0.51